Conformers, calculated (gas phase, atoms numbered as in the SMILES, hydrogens last, machine-learned potential, ±0.004 eV)

**O=C(Nc1ccccn1)[C@@H]1CCS[C@H]2CSCCC[C@H]2C1**

conformer	shape	energy above the lowest (eV)
1	O1-C2-N3-C4 4°; C2-N3-C4-C5 -6°; O1-C2-C10-C11 37°	0.000
2	O1-C2-N3-C4 0°; C2-N3-C4-C5 2°; O1-C2-C10-C11 172°	0.046
3	O1-C2-N3-C4 2°; C2-N3-C4-C5 -2°; O1-C2-C10-C11 -93°	0.067
4	O1-C2-N3-C4 3°; C2-N3-C4-C5 -5°; O1-C2-C10-C11 35°	0.127
5	O1-C2-N3-C4 -3°; C2-N3-C4-C5 5°; O1-C2-C10-C11 79°	0.132

**C=CCc1nccc(-c2ccncc2)n1**

conformer	shape	energy above the lowest (eV)
1	C1-C2-C3-C4 -117°; C2-C3-C4-N5 -80°; C7-C8-C9-C10 158°	0.000
2	C1-C2-C3-C4 117°; C2-C3-C4-N5 74°; C7-C8-C9-C10 160°	0.001
3	C1-C2-C3-C4 -117°; C2-C3-C4-N5 103°; C7-C8-C9-C10 -22°	0.002
4	C1-C2-C3-C4 118°; C2-C3-C4-N5 -104°; C7-C8-C9-C10 159°	0.003
5	C1-C2-C3-C4 119°; C2-C3-C4-N5 -113°; C7-C8-C9-C10 163°	0.003

**C=C(C)CO/C=C/CC(=O)O**

conformer	shape	energy above the lowest (eV)
1	C1-C2-C4-O5 124°; C2-C4-O5-C6 177°; C4-O5-C6-C7 1°; C6-C7-C8-C9 123°; C7-C8-C9-O10 11°	0.000
2	C1-C2-C4-O5 141°; C2-C4-O5-C6 -74°; C4-O5-C6-C7 2°; C6-C7-C8-C9 126°; C7-C8-C9-O10 11°	0.012
3	C1-C2-C4-O5 -125°; C2-C4-O5-C6 -177°; C4-O5-C6-C7 -2°; C6-C7-C8-C9 -113°; C7-C8-C9-O10 118°	0.018
4	C1-C2-C4-O5 -143°; C2-C4-O5-C6 71°; C4-O5-C6-C7 0°; C6-C7-C8-C9 124°; C7-C8-C9-O10 11°	0.019
5	C1-C2-C4-O5 -141°; C2-C4-O5-C6 72°; C4-O5-C6-C7 2°; C6-C7-C8-C9 115°; C7-C8-C9-O10 -117°	0.027